Calculated conformers (gas phase, atoms numbered as in the SMILES, hydrogens last, machine-learned potential, ±0.1 kcal/mol)

**C[C@H](c1cncc2ccc3c(c12)CCS3)[C@@H]1CCCCO1**

conformer: shape | relative energy (kcal/mol)
1: C1-C2-C3-C4 -50°; C1-C2-C16-C17 -55°; C2 on C16 equatorial | 0.00
2: C1-C2-C3-C4 -22°; C1-C2-C16-C17 54°; C2 on C16 equatorial | 0.64
3: C1-C2-C3-C4 -42°; C1-C2-C16-C17 -56°; C2 on C16 equatorial | 1.04
4: C1-C2-C3-C4 -77°; C1-C2-C16-C17 179°; C2 on C16 equatorial | 1.11

**C[C@H](c1cnccn1)[C@]12CCCC[C@H]1C[C@@H](C(=O)O)C2**

1: C1-C2-C3-C4 -40°; C1-C2-C9-C10 -64°; C15-C16-C17-O18 17°; C16-C17-O19-H40 -178°; C2 on C9 axial; C20 on C9 equatorial; C15 on C14 axial | 0.00
2: C1-C2-C3-C4 124°; C1-C2-C9-C10 -71°; C15-C16-C17-O18 -114°; C16-C17-O19-H40 -179°; C2 on C9 axial; C20 on C9 equatorial; C15 on C14 axial | 0.13
3: C1-C2-C3-C4 132°; C1-C2-C9-C10 62°; C15-C16-C17-O18 96°; C16-C17-O19-H40 177°; C2 on C9 equatorial; C20 on C9 axial; C15 on C14 equatorial | 0.30
4: C1-C2-C3-C4 129°; C1-C2-C9-C10 57°; C15-C16-C17-O18 21°; C16-C17-O19-H40 -177°; C2 on C9 equatorial; C20 on C9 axial; C15 on C14 equatorial | 0.43
5: C1-C2-C3-C4 128°; C1-C2-C9-C10 54°; C15-C16-C17-O18 -118°; C16-C17-O19-H40 -179°; C2 on C9 equatorial; C20 on C9 axial; C15 on C14 equatorial | 1.39